# Isomers (computed, gas phase, 298.15 K)

## C8H17NO (±0.2 kcal/mol)

isomer	ΔH relative to the lowest isomer listed (kcal/mol)
CC(C)(C)[C@H]1C[N@@]1CCO	7.2
CC(C)(C)[C@H]1C[N@]1CCO	0.0

## C10H17NO (±0.2 kcal/mol)

isomer	ΔH relative to the lowest isomer listed (kcal/mol)
C1CN[C@H]2[C@H](C1)CO[C@@H]1CC[C@H]21	2.4
C1CN[C@H]2[C@H](C1)CO[C@H]1CC[C@@H]21	0.0
C1CN[C@H]2[C@H](C1)CO[C@H]1CC[C@H]21	6.4
C1CN[C@H]2[C@@H](C1)CO[C@H]1CC[C@H]21	9.2

## C14H13ClO3 (±0.8 kcal/mol)

isomer	ΔH relative to the lowest isomer listed (kcal/mol)
OC(O)(COc1ccccc1)c1ccc(Cl)cc1	0.0
O=C(Cc1ccco1)C[C@H](O)c1ccc(Cl)cc1	11.8

## C14H17N3O5 (±0.3 kcal/mol)

isomer	ΔH relative to the lowest isomer listed (kcal/mol)
CC(=O)N[C@H]1CCCC[C@@H]1C(=O)Oc1cnncc1C(=O)O	0.0
CC(=O)N[C@H]1CCCC[C@H]1C(=O)Oc1cnncc1C(=O)O	2.1

## C6H5F3O3 (±0.2 kcal/mol)

isomer	ΔH relative to the lowest isomer listed (kcal/mol)
O=CC(C=O)/C=C\OC(F)(F)F	0.0
O=CC(C=O)/C=C/OC(F)(F)F	2.1

## C10H20N4O5S (±0.3 kcal/mol)

isomer	ΔH relative to the lowest isomer listed (kcal/mol)
C#CO[C@H](O)C[C@]1(S(N)(=O)=O)C[C@@H](NN)[C@H](CN)CO1	0.6
C#CO[C@H](O)C[C@]1(S(N)(=O)=O)C[C@H](NN)[C@@H](CN)CO1	0.0
C#CO[C@H](O)C[C@]1(S(N)(=O)=O)C[C@@H](NN)[C@@H](CN)CO1	1.5

## C10H13NO2S (±0.2 kcal/mol)

isomer	ΔH relative to the lowest isomer listed (kcal/mol)
CN(/C=C\c1cccs1)CCC(=O)O	3.5
CN(/C=C/c1cccs1)CCC(=O)O	0.0

## C12H23N2O3P (±0.3 kcal/mol)

isomer	ΔH relative to the lowest isomer listed (kcal/mol)
CO[C@H]1CN[C@H]2[C@H](P(C)C)C[C@H](/C(C)=N\O)[C@]21O	2.2
CO[C@H]1CN[C@H]2[C@H](P(C)C)C[C@@H](/C(C)=N/O)[C@]21O	3.1
CO[C@H]1CN[C@@H]2[C@H](P(C)C)C[C@H](/C(C)=N/O)[C@]12O	0.0
CO[C@H]1CN[C@H]2[C@@H](P(C)C)C[C@@H](/C(C)=N\O)[C@@]21O	12.8